**Bond strengths (calculated, gas phase, 298.15 K, ±0.02 eV)**

Cc1ccncc1[N+](=O)[O-]

bond	radicals formed	bond dissociation enthalpy (eV)
C-C	[CH3] + O=[N+]([O-])c1[c]ccnc1	4.566
C-H	[CH2]c1ccncc1[N+](=O)[O-] + [H]	3.986
C-H	Cc1[c]cncc1[N+](=O)[O-] + [H]	4.928
C-H	Cc1c[c]ncc1[N+](=O)[O-] + [H]	4.700
C-H	Cc1ccn[c]c1[N+](=O)[O-] + [H]	4.732
C-N	Cc1[c]cncc1 + O=[N+][O-]	3.051

Cc1cnccc1-c1ccccc1

bond	radicals formed	bond dissociation enthalpy (eV)
C-C	[CH3] + [c]1cnccc1-c1ccccc1	4.423
C-C	Cc1[c]ccnc1 + [c]1ccccc1	5.009
C-H	[CH2]c1cnccc1-c1ccccc1 + [H]	3.858
C-H	Cc1[c]nccc1-c1ccccc1 + [H]	4.640
C-H	Cc1cn[c]cc1-c1ccccc1 + [H]	4.657
C-H	Cc1cnc[c]c1-c1ccccc1 + [H]	4.917
C-H	Cc1cnccc1-c1[c]cccc1 + [H]	4.908
C-H	Cc1cnccc1-c1c[c]ccc1 + [H]	4.885
C-H	Cc1cnccc1-c1cc[c]cc1 + [H]	4.897